**Geometry, computed (gas phase, Å, at the energy minimum)**

21
C8H8N2O3
H 1.28 -1.44 -2.40
H -1.14 2.49 1.70
O -2.57 3.85 -0.57
O 2.63 -2.35 -1.03
H -2.84 1.07 0.01
C 0.70 0.18 1.76
O -1.59 3.29 1.35
H 2.17 -1.31 1.23
C -0.75 0.77 0.10
C 1.32 -0.72 0.92
C 1.39 -1.75 -1.37
N -0.34 0.92 1.37
C 0.82 -0.81 -0.37
H -1.98 1.57 -1.44
N -0.20 -0.06 -0.79
C 1.48 -3.18 -1.06
H 1.13 -3.53 -0.10
C -2.04 3.02 0.12
H 1.03 0.32 2.78
H 1.45 -3.89 -1.88
C -1.93 1.57 -0.35

Structure: O=C(O)Cc1nccc([C@@H]2CO2)n1

13
C3H3ClF3NO2
C -1.37 1.12 -0.25
Cl 0.53 1.46 1.58
H -0.39 -1.20 0.56
H -3.11 0.64 0.24
N 0.20 -0.70 -0.08
F 1.39 -2.55 -0.41
O -1.70 2.05 -0.92
C 0.07 0.71 -0.01
H 0.69 1.19 -0.75
F 2.23 -1.12 0.95
O -2.22 0.31 0.41
F 2.18 -0.67 -1.15
C 1.49 -1.25 -0.16

Structure: O=C(O)[C@@H](Cl)NC(F)(F)F